## Tautomers (calculated, gas phase, 298.15 K, ±0.013 to 0.03 eV)

tautomer A: tautomer B, ΔH (A to B) (eV), ΔG (A to B) (eV), B at equilibrium (%)
- OCc1c[nH]c(Br)n1: OCc1cnc(Br)[nH]1, 0.022, 0.022, 30
- CC(=O)NC[N+](=O)[O-]: CC(O)=NC[N+](=O)[O-], 0.576, 0.616, <1
- CC(=O)NC[N+](=O)[O-]: CC(=O)NC=[N+]([O-])O, 0.436, 0.432, <1
- CC(=O)NC[N+](=O)[O-]: CC(O)=NC=[N+]([O-])O, 0.756, 0.816, <1
- CC(=O)NC[N+](=O)[O-]: C=C(O)NC=[N+]([O-])O, 1.480, 1.478, <1
- CC(=O)NC=C=CCc1ccncc1: CC(O)=NC=C=CCc1ccncc1, 0.471, 0.509, <1
- CC(=O)NC=C=CCc1ccncc1: C=C(O)NC=C=CCc1ccncc1, 1.089, 1.115, <1
- C#Cc1ccc2c(C(C)=O)c[nH]c2c1: C#Cc1ccc2c(C(=C)O)c[nH]c2c1, 0.594, 0.618, <1
- C#Cc1ccc2c(C(C)=O)c[nH]c2c1: C#Cc1ccc2c(c1)N=CC2C(=C)O, 1.167, 1.192, <1
- C#Cc1ccc2c(C(C)=O)c[nH]c2c1: C#Cc1ccc2c(c1)N=CC2C(C)=O, 0.674, 0.676, <1
- C#Cc1ccc2c(C(C)=O)c[nH]c2c1: C#Cc1ccc2c(c1)N=CC2=C(C)O, 0.691, 0.696, <1
- CC(CCN(C)C)[N+](=O)[O-]: CC(CCN(C)C)=[N+]([O-])O, 0.484, 0.468, <1
- COC(=O)c1ccc(S(C)(=O)=O)[nH]1: COC(=O)C1C=CC(S(C)(=O)=O)=N1, 1.041, 1.027, <1
- COC(=O)c1ccc(S(C)(=O)=O)[nH]1: COC(O)=C1C=CC(S(C)(=O)=O)=N1, 1.117, 1.125, <1
- COC(N)c1nn[nH]n1: COC(N)c1nnn[nH]1, -0.023, -0.034, 79
- CN(CCN)C(=O)CF: CN(CCN)C(O)=CF, 1.086, 1.136, <1
- CC(=O)c1cccc(S(=O)(=O)NCC(=O)O)c1: CC(=O)c1cccc(S(=O)(=O)NC=C(O)O)c1, 0.876, 0.892, <1
- CC(=O)c1cccc(S(=O)(=O)NCC(=O)O)c1: C=C(O)c1cccc(S(=O)(=O)NCC(=O)O)c1, 0.516, 0.546, <1
- CC(=O)c1cccc(S(=O)(=O)NCC(=O)O)c1: C=C(O)c1cccc(S(=O)(=O)NC=C(O)O)c1, 1.373, 1.403, <1
- Brc1cnc[nH]1: Brc1c[nH]cn1, -0.062, -0.058, 91
- CNc1nnccc1C(=O)OC: CN=c1[nH]nccc1C(=O)OC, 0.659, 0.652, <1
- CNc1nnccc1C(=O)OC: CN=C1N=NC=CC1C(=O)OC, 1.702, 1.673, <1
- CC(=O)Oc1ccncc1F: C=C(O)Oc1ccncc1F, 1.104, 1.121, <1